# Geometry of OB(O)/C=C\c1ccc(/C=N/[C@@H]2Cc3ccccc32)cc1Cl, C17H15BClNO2 (computed, isolated molecules, Å, at the energy minimum)

37
OB(O)/C=C\c1ccc(/C=N/[C@@H]2Cc3ccccc32)cc1Cl C17H15BClNO2
C -5.040 -3.521 -1.967
C -3.527 -1.821 -2.572
C 2.796 2.179 3.454
N -0.981 -0.660 -1.062
C 2.298 0.236 0.247
B 4.346 3.820 2.108
O 3.787 3.832 0.863
C -4.041 -4.143 -1.211
C 0.911 0.131 0.186
H -2.876 0.291 -2.548
C 0.756 1.362 2.242
H -6.022 -3.973 -1.999
H 3.985 0.961 1.359
C -2.749 -3.617 -1.127
C 2.151 1.496 2.318
H 2.433 1.877 4.431
H -5.596 -1.867 -3.244
H 0.965 -1.057 -1.647
C 0.282 -0.586 -0.931
C -4.808 -2.336 -2.671
H -4.281 -5.054 -0.681
H -0.677 -1.785 -2.829
C 0.135 0.700 1.199
H -0.941 0.616 1.158
C 3.763 3.108 3.373
H 4.157 3.459 4.322
H 2.906 -0.215 -0.527
Cl -0.230 2.063 3.480
C 2.907 0.904 1.302
C -1.483 -1.409 -2.186
H 5.772 4.964 1.480
O 5.495 4.530 2.290
C -2.624 -0.674 -2.984
H -2.433 -0.561 -4.051
H 2.986 3.308 0.799
H -1.984 -4.105 -0.538
C -2.536 -2.449 -1.835

Rotational constants (GHz): 0.666, 0.088, 0.083